**Electron affinities of radicals, computed (gas phase, 298.15 K, ±2 kJ/mol)**

radical: anion, electron affinity (kJ/mol)
CCC(=N)[O]: CCC(=N)[O-], 265.4
[O]C(C=CC(=O)Cl)c1cccs1: O=C(Cl)C=CC([O-])c1cccs1, 300.0
O=C1[CH]C(C(=O)O)CN1: O=C1[CH-]C(C(=O)O)CN1, 222.6
O=C1C[C](C(=O)O)CN1: O=C1C[C-](C(=O)O)CN1, 193.8
[O]C(=O)C1CNC(=O)C1: O=C1CC(C(=O)[O-])CN1, 370.6
O=C1CC(C(=O)O)C[N]1: O=C1CC(C(=O)O)C[N-]1, 314.1
[CH2]C(=O)NCCCCCC(F)(F)F: [CH2-]C(=O)NCCCCCC(F)(F)F, 172.8
CC(=O)[N]CCCCCC(F)(F)F: CC(=O)[N-]CCCCCC(F)(F)F, 276.6
CC(C)([O])CO: CC(C)([O-])CO, 241.5
CC(C)(O)C[O]: CC(C)(O)C[O-], 233.3